Bond dissociation enthalpies of NCc1cnccn1 (computed, gas phase, 298.15 K, some bonds left out, machine-learned potential, ±1.9 kJ/mol)

{"bond": "C-N", "radicals_formed": "amino radical, [NH2] + [CH2]c1cnccn1", "bond_dissociation_enthalpy_kj_per_mol": 309}
{"bond": "C-H", "radicals_formed": "N[CH]c1cnccn1 + hydrogen atom, [H]", "bond_dissociation_enthalpy_kj_per_mol": 314}
{"bond": "C-C", "radicals_formed": "[CH2]N + [c]1cnccn1", "bond_dissociation_enthalpy_kj_per_mol": 384}
{"bond": "N-H", "radicals_formed": "[NH]Cc1cnccn1 + hydrogen atom, [H]", "bond_dissociation_enthalpy_kj_per_mol": 416}
{"bond": "C-H", "radicals_formed": "NCc1[c]nccn1 + hydrogen atom, [H]", "bond_dissociation_enthalpy_kj_per_mol": 445}
{"bond": "C-H", "radicals_formed": "NCc1cn[c]cn1 + hydrogen atom, [H]", "bond_dissociation_enthalpy_kj_per_mol": 449}